**Electron affinities of radicals (computed, gas phase, 298.15 K, ±0.02 eV)**

{"radical": "C=C(C)CC([CH]C=O)OC(F)(F)F", "anion": "C=C(C)CC([CH-]C=O)OC(F)(F)F", "electron_affinity_ev": 2.543}
{"radical": "C=C(C)CC([CH]C=O)c1ccc(OC)cc1", "anion": "C=C(C)CC([CH-]C=O)c1ccc(OC)cc1", "electron_affinity_ev": 2.056}
{"radical": "C=CC(C)[CH]C=O", "anion": "C=CC(C)[CH-]C=O", "electron_affinity_ev": 1.911}
{"radical": "C=CCC([CH]C=O)CC=C", "anion": "C=CCC([CH-]C=O)CC=C", "electron_affinity_ev": 1.962}
{"radical": "C=CCC([CH]C=O)B(O)O", "anion": "C=CCC([CH-]C=O)B(O)O", "electron_affinity_ev": 1.920}
{"radical": "C=CCC(CC=O)B([O])O", "anion": "C=CCC(CC=O)B([O-])O", "electron_affinity_ev": 3.300}
{"radical": "C=CCC([CH]C=O)CC(C)=O", "anion": "C=CCC([CH-]C=O)CC(C)=O", "electron_affinity_ev": 2.158}
{"radical": "C=CCC([CH]C(C)=O)CC=O", "anion": "C=CCC([CH-]C(C)=O)CC=O", "electron_affinity_ev": 2.134}
{"radical": "[CH2]C(=O)CC(CC=C)CC=O", "anion": "C=CCC(CC=O)CC([CH2-])=O", "electron_affinity_ev": 2.169}